# Calculated enthalpies of isomers (gas phase, 298.15 K)

## C14H13FN4O2 (±4 kJ/mol)

isomer: relative enthalpy (kJ/mol)
- CC(=O)c1cccc(NC(=O)Nc2cnn(/C=C\F)c2)c1: 0.0
- C=Cn1cc([C@H](/C=N\O)c2cccc(C(N)=O)c2)c(F)n1: 151.7

## C9H16O2S (±0.9 kJ/mol)

- C=C[C@H](CC)OC/C=C/[S@@](C)=O: 0.0
- C=C[C@H](CC)OC/C=C/[S@](C)=O: 4.9
- C=C[C@H](CC)OC/C=C\[S@@](C)=O: 10.0
- C=C[C@H](CC)OC/C=C\[S@](C)=O: 14.8